Isomers of C11H19BClF3N2O4 (computed, isolated molecules, 298.15 K, ±0.3 kcal/mol)

| isomer | enthalpy above the lowest of these (kcal/mol) |
| --- | --- |
| CN[C@]1(OC)C[C@@H](C(F)(F)F)CC[C@@]1(Cl)B(OC)OC(N)=O | 0.0 |
| CN[C@]1(OC)C[C@H](C(F)(F)F)CC[C@@]1(Cl)B(OC)OC(N)=O | 0.5 |
| CN[C@]1(OC)C[C@@H](C(F)(F)F)CC[C@]1(Cl)B(OC)OC(N)=O | 1.1 |
| CN[C@]1(OC)C[C@H](C(F)(F)F)CC[C@]1(Cl)B(OC)OC(N)=O | 2.0 |